Calculated tautomers (gas phase, 298.15 K, machine-learned potential, ±1.5 kJ/mol)

| tautomer A | tautomer B | ΔH (A to B) (kJ/mol) | ΔG (A to B) (kJ/mol) |
| --- | --- | --- | --- |
| NC(O)=CC#CCO | NC(=O)CC#CCO | -63.7 | -65.1 |
| N=C(O)CC#CCO | NC(=O)CC#CCO | -50.3 | -51.7 |
| NCC#CC=C(O)O | NCC#CCC(=O)O | -68.0 | -69.0 |
| N=C(O)CC#CCN | NCC#CCC(N)=O | -48.7 | -50.3 |
| NCC#CC=C(N)O | NCC#CCC(N)=O | -69.3 | -70.8 |
| NCCC#CC=CO | NCCC#CCC=O | -6.9 | -7.7 |
| OCC#CC=C(O)O | O=C(O)CC#CCO | -65.1 | -66.2 |
| OC=CC#CCC1CC1 | O=CCC#CCC1CC1 | -4.8 | -7.7 |
| OC=CC#CC=CO | O=CCC#CCC=O | -17.1 | -21.9 |
| O=CCC#CC=CO | O=CCC#CCC=O | -4.4 | -5.9 |
| OC=CC#CCO | O=CCC#CCO | -3.3 | -6.3 |
| OC=CC#CCS | O=CCC#CCS | -3.1 | -6.3 |
| [O-][N+](O)=CC#CCBr | O=[N+]([O-])CC#CCBr | -26.7 | -27.1 |
| [O-][N+](O)=CC#CCCO | O=[N+]([O-])CC#CCCO | -29.9 | -31.0 |
| CC(=O)C=C(N)N | CC(=O)CC(=N)N | 19.5 | 19.2 |
| CC(O)=CC(=N)N | CC(=O)CC(=N)N | 8.1 | 4.3 |
| C=C(O)C=C(N)N | CC(=O)CC(=N)N | -64.9 | -67.4 |
| C=C(O)CC(=N)N | CC(=O)CC(=N)N | -41.3 | -44.0 |